Conformers (computed, gas phase, atoms numbered as in the SMILES, hydrogens last, ±0.004 eV):

N#C[C@@H](C[SiH3])C(=O)O:

conformer: shape | energy above the lowest (eV)
- 1: C2-C3-C4-Si5 -63°; C2-C3-C6-O7 143°; C3-C6-O8-H15 -177° | 0.000
- 2: C2-C3-C4-Si5 -178°; C2-C3-C6-O7 132°; C3-C6-O8-H15 -178° | 0.002
- 3: C2-C3-C4-Si5 -61°; C2-C3-C6-O7 -26°; C3-C6-O8-H15 177° | 0.008
- 4: C2-C3-C4-Si5 -175°; C2-C3-C6-O7 -57°; C3-C6-O8-H15 177° | 0.017
- 5: C2-C3-C4-Si5 63°; C2-C3-C6-O7 168°; C3-C6-O8-H15 -177° | 0.019

N#C[C@@H](C[SiH3])C(F)(F)F:

- 1: C2-C3-C4-Si5 -62°; C2-C3-C6-F7 176° | 0.000
- 2: C2-C3-C4-Si5 -172°; C2-C3-C6-F7 54° | 0.036
- 3: C2-C3-C4-Si5 63°; C2-C3-C6-F7 61° | 0.045

N#C[C@@H](Cc1ccc(Cl)cc1)C1CCC1:

- 1: C2-C3-C4-C5 -173°; C3-C4-C5-C6 -104°; C2-C3-C12-C13 -56° | 0.000
- 2: C2-C3-C4-C5 66°; C3-C4-C5-C6 99°; C2-C3-C12-C13 66° | 0.007
- 3: C2-C3-C4-C5 -64°; C3-C4-C5-C6 88°; C2-C3-C12-C13 -56° | 0.009
- 4: C2-C3-C4-C5 70°; C3-C4-C5-C6 -77°; C2-C3-C12-C13 60° | 0.013
- 5: C2-C3-C4-C5 -64°; C3-C4-C5-C6 88°; C2-C3-C12-C13 169° | 0.014

N#C[C@@H](Cc1ccc(Cl)cc1)Oc1ccccc1:

- 1: C2-C3-C4-C5 -65°; C3-C4-C5-C6 91°; C2-C3-O12-C13 73°; C3-O12-C13-C14 -4° | 0.000
- 2: C2-C3-C4-C5 -171°; C3-C4-C5-C6 -85°; C2-C3-O12-C13 77°; C3-O12-C13-C14 172° | 0.001
- 3: C2-C3-C4-C5 -172°; C3-C4-C5-C6 95°; C2-C3-O12-C13 75°; C3-O12-C13-C14 173° | 0.002
- 4: C2-C3-C4-C5 59°; C3-C4-C5-C6 85°; C2-C3-O12-C13 72°; C3-O12-C13-C14 174° | 0.015
- 5: C2-C3-C4-C5 -171°; C3-C4-C5-C6 93°; C2-C3-O12-C13 87°; C3-O12-C13-C14 77° | 0.038